Computed bond dissociation enthalpies (isolated molecules, 298.15 K, from a machine-learned potential, ±0.5 kcal/mol)

**C1CC2NCOCC2N1**

| bond | radicals formed | bond dissociation enthalpy (kcal/mol) |
| --- | --- | --- |
| C-H | [CH]1CC2NCOCC2N1 + [H] (hydrogen atom) | 90.2 |
| C-H | C1CC2NCOC[C]2N1 + [H] (hydrogen atom) | 91.7 |
| N-H | C1CC2NCOCC2[N]1 + [H] (hydrogen atom) | 92.4 |
| C-H | [CH]1NC2CCNC2CO1 + [H] (hydrogen atom) | 93.2 |
| C-H | [CH]1OCNC2CCNC12 + [H] (hydrogen atom) | 94.7 |
| C-H | C1C[C]2NCOCC2N1 + [H] (hydrogen atom) | 95.8 |
| N-H | C1CC2[N]COCC2N1 + [H] (hydrogen atom) | 98.1 |
| C-H | [CH]1CNC2COCNC12 + [H] (hydrogen atom) | 98.4 |

**O=CCC(CC(=O)O)CC(=O)O**

| bond | radicals formed | bond dissociation enthalpy (kcal/mol) |
| --- | --- | --- |
| C-C | [CH2]C=O + O=C(O)C[CH]CC(=O)O | 81.2 |
| C-C | [CH]=O (formyl radical) + [CH2]C(CC(=O)O)CC(=O)O | 82.9 |
| C-C | O=CC[CH]CC(=O)O + [CH2]C(=O)O | 84.0 |
| C-H | O=[C]CC(CC(=O)O)CC(=O)O + [H] (hydrogen atom) | 88.7 |
| C-H | O=C[CH]C(CC(=O)O)CC(=O)O + [H] (hydrogen atom) | 90.0 |
| C-C | [CH2]C(CC=O)CC(=O)O + O=[C]O | 92.4 |
| C-H | O=CCC([CH]C(=O)O)CC(=O)O + [H] (hydrogen atom) | 94.5 |
| C-H | O=CC[C](CC(=O)O)CC(=O)O + [H] (hydrogen atom) | 96.6 |
| C-O | O=[C]CC(CC=O)CC(=O)O + [OH] (hydroxyl radical) | 108.3 |
| O-H | [O]C(=O)CC(CC=O)CC(=O)O + [H] (hydrogen atom) | 108.8 |